# Geometry and vibrations (calculated, isolated molecules, Å, at the energy minimum)

## O=C[C@H]1CCCCCS1, C7H12OS

21
O=C[C@H]1CCCCCS1 C7H12OS
C 0.419 0.965 -1.245
C -2.472 -0.378 0.958
H 0.251 -0.580 1.664
H -0.729 1.417 0.520
C 0.687 -1.261 0.931
H 0.388 0.203 -2.028
H 2.144 -1.314 -0.626
H 2.539 1.049 -0.906
S -0.617 -1.822 -0.193
O -2.289 0.328 1.921
C 1.870 -0.645 0.193
H -1.596 1.688 -0.965
H 2.723 -0.618 0.876
C -1.642 -0.321 -0.303
H 1.568 1.461 0.488
H -2.290 -0.534 -1.156
H 1.000 -2.156 1.467
H 0.539 1.925 -1.749
C 1.645 0.762 -0.350
C -0.902 1.003 -0.474
H -3.235 -1.173 0.974

Harmonic vibrations (cm^-1): 50, 107, 164, 230, 243, 284, 301, 338, 378, 464, 480, 631, 688, 690, 775, 834, 860, 874, 922, 978, 983, 997, 1043, 1092, 1102, 1136, 1178, 1209, 1214, 1253, 1286, 1302, 1326, 1338, 1378, 1394, 1396, 1406, 1414, 1469, 1483, 1490, 1496, 1510, 1762, 2960, 3019, 3027, 3035, 3043, 3049, 3062, 3065, 3077, 3083, 3094, 3108
Zero-point energy: 113.8 kcal/mol
Entropy at 298.15 K (vibrations below 60 cm^-1 counted as 60): 391.8 J/(mol K)
Rotational constants (GHz): 1.933, 1.177, 0.986

## CC(=O)C[C@H]1CC[C@H]1C1CCC1, C11H18O

30
CC(=O)C[C@H]1CC[C@H]1C1CCC1 C11H18O
O 1.913 1.340 -1.396
C -0.267 -0.436 1.126
H 0.608 -2.706 2.233
C -0.170 -0.704 2.647
H -2.164 2.428 1.113
H -2.659 0.005 -0.699
H 1.826 -1.706 3.042
H 1.936 -1.542 -2.500
H -1.052 -1.079 3.162
C -2.048 1.364 0.911
H -0.600 0.372 -2.827
C 1.172 -0.994 0.993
H 1.409 -1.618 0.132
H 3.121 -0.274 -2.901
H -2.991 1.690 -1.127
C -2.323 1.034 -0.573
C -0.159 0.238 -1.833
H 1.900 -0.184 1.052
C 1.335 0.444 -1.971
H 0.181 1.648 1.119
H -2.595 0.798 1.664
C -0.564 0.978 0.687
C 2.065 -0.523 -2.868
C 0.982 -1.691 2.357
H 0.193 0.186 3.163
C -0.808 1.169 -0.837
H 1.645 -0.489 -3.874
H -0.566 2.199 -1.098
H -0.337 -0.810 -1.575
H -0.980 -1.138 0.681

Harmonic vibrations (cm^-1): 46, 64, 77, 94, 107, 131, 156, 176, 236, 308, 324, 378, 409, 458, 515, 578, 631, 672, 766, 781, 792, 835, 838, 903, 907, 937, 943, 951, 953, 960, 983, 995, 1016, 1041, 1068, 1107, 1118, 1164, 1171, 1191, 1205, 1216, 1226, 1242, 1258, 1262, 1264, 1268, 1275, 1277, 1290, 1293, 1321, 1347, 1393, 1415, 1419, 1454, 1474, 1482, 1486, 1486, 1490, 1506, 1517, 1771, 3016, 3020, 3043, 3051, 3053, 3054, 3055, 3060, 3065, 3067, 3078, 3106, 3108, 3112, 3113, 3123, 3129, 3162
Zero-point energy: 168.5 kcal/mol
Entropy at 298.15 K (vibrations below 60 cm^-1 counted as 60): 468.5 J/(mol K)
Rotational constants (GHz): 1.124, 0.773, 0.527

## CC(=O)C[C@H]1CC[C@@H]1C1CCC1, C11H18O

30
CC(=O)C[C@H]1CC[C@@H]1C1CCC1 C11H18O
O 0.972 2.382 0.240
C 1.744 1.710 -0.409
H -1.802 -0.105 3.476
C -1.733 -1.476 1.775
H 0.115 0.973 2.268
H -2.811 -1.630 1.758
H 3.478 2.555 0.518
H -0.675 -1.438 3.780
C -0.643 -0.681 -0.466
C -0.141 -0.061 2.056
H 1.483 1.332 -2.461
C -0.802 -0.402 -2.592
C 1.272 0.800 -1.525
H -1.852 -2.189 -1.661
H -1.304 0.128 -3.399
H 3.773 1.854 -1.098
H -0.059 -1.079 -3.018
C -1.143 -0.337 0.909
H -1.860 0.487 0.845
H -2.616 -0.610 -1.390
C 3.229 1.745 -0.160
C -0.190 0.431 -1.447
H 0.776 -0.635 1.906
H -0.788 1.326 -1.269
H 0.150 -1.435 -0.393
H 3.535 0.795 0.280
H -1.235 -2.421 1.549
C -1.666 -1.124 -1.537
H 1.899 -0.096 -1.546
C -1.104 -0.800 3.011

Harmonic vibrations (cm^-1): 27, 56, 69, 87, 123, 127, 153, 184, 258, 278, 322, 376, 431, 443, 477, 567, 620, 666, 755, 786, 816, 831, 847, 876, 913, 934, 939, 951, 958, 970, 980, 1002, 1022, 1074, 1078, 1118, 1141, 1143, 1177, 1197, 1203, 1215, 1225, 1248, 1255, 1259, 1260, 1263, 1270, 1276, 1288, 1294, 1319, 1346, 1391, 1411, 1428, 1456, 1473, 1483, 1486, 1487, 1490, 1509, 1517, 1773, 3000, 3008, 3035, 3041, 3042, 3049, 3049, 3051, 3056, 3066, 3073, 3108, 3110, 3112, 3123, 3123, 3137, 3163
Zero-point energy: 168.3 kcal/mol
Entropy at 298.15 K (vibrations below 60 cm^-1 counted as 60): 470.8 J/(mol K)
Rotational constants (GHz): 1.109, 0.729, 0.484

## C=C(/C=C/[C@H]1CO1)[S@](C)=O, C7H10O2S

20
C=C(/C=C/[C@H]1CO1)[S@](C)=O C7H10O2S
O -3.382 1.300 -0.027
H -0.101 3.361 -0.520
C 2.436 -2.054 1.624
H 2.966 -0.370 0.321
H -0.018 -1.117 0.775
C -2.095 -0.489 -1.459
O 2.307 -2.386 0.244
C 2.150 -1.012 0.634
C 0.567 0.777 0.027
H 1.412 1.402 -0.243
C 0.796 -0.462 0.484
H 1.633 -2.409 2.259
C -0.940 2.691 -0.394
H -1.947 3.078 -0.466
H -1.149 -1.023 -1.512
H 3.437 -2.139 2.027
S -2.220 0.394 0.106
H -2.929 -1.185 -1.491
H -2.179 0.248 -2.255
C -0.743 1.395 -0.134

Harmonic vibrations (cm^-1): 53, 73, 84, 118, 170, 208, 223, 251, 301, 324, 350, 409, 471, 540, 573, 633, 692, 726, 828, 863, 873, 948, 952, 958, 977, 979, 992, 1096, 1116, 1152, 1163, 1188, 1254, 1276, 1285, 1327, 1331, 1403, 1443, 1457, 1470, 1528, 1639, 1702, 3048, 3110, 3140, 3141, 3144, 3158, 3160, 3162, 3207, 3246
Zero-point energy: 98.5 kcal/mol
Entropy at 298.15 K (vibrations below 60 cm^-1 counted as 60): 437.2 J/(mol K)
Rotational constants (GHz): 2.463, 0.541, 0.489

## C=C(/C=C\[C@H]1CO1)[S@](C)=O, C7H10O2S

20
C=C(/C=C\[C@H]1CO1)[S@](C)=O C7H10O2S
H -0.175 -2.363 1.164
C -2.071 1.792 -1.780
H -0.992 -0.728 -2.312
C 0.418 -1.956 1.981
C -1.378 0.855 -0.888
O 2.640 -0.622 2.453
H 0.648 -2.732 2.706
C -0.569 -0.243 -1.440
C 1.528 1.139 0.504
H -1.130 1.196 0.109
O -2.788 0.744 -1.137
C 0.590 -0.693 -0.939
S 1.992 -1.357 1.346
C 1.284 -0.142 0.225
H -0.091 -1.122 2.459
H 1.213 1.925 -0.169
H 2.077 1.393 1.402
H -1.956 1.679 -2.851
H -2.293 2.790 -1.424
H 1.054 -1.553 -1.410

Harmonic vibrations (cm^-1): 30, 68, 74, 147, 161, 213, 246, 268, 305, 309, 346, 433, 472, 552, 605, 693, 711, 759, 801, 846, 861, 932, 954, 956, 962, 978, 996, 1097, 1117, 1135, 1160, 1175, 1180, 1253, 1278, 1330, 1364, 1418, 1454, 1470, 1472, 1527, 1662, 1687, 3044, 3109, 3142, 3152, 3153, 3158, 3160, 3175, 3206, 3244
Zero-point energy: 98.6 kcal/mol
Entropy at 298.15 K (vibrations below 60 cm^-1 counted as 60): 434.8 J/(mol K)
Rotational constants (GHz): 2.698, 0.545, 0.517

## C=C(/C=C\[C@H]1CO1)[S@@](C)=O, C7H10O2S

20
C=C(/C=C\[C@H]1CO1)[S@@](C)=O C7H10O2S
O 0.612 -1.946 1.746
H 1.780 -1.101 3.306
H -2.277 0.996 0.196
C -0.471 1.187 -0.920
H 1.441 -1.684 -2.105
C 0.500 -0.511 1.611
C -0.934 2.149 -1.726
H -1.619 -0.300 2.008
H -0.350 2.470 -2.577
C 0.775 -1.135 2.907
H -1.892 2.612 -1.532
H -0.026 -1.210 3.632
C 0.572 -1.140 -1.744
H -0.187 -1.071 -2.521
S 1.144 0.526 -1.380
H 1.335 -0.061 1.091
C -0.852 -0.022 1.295
O 1.499 1.145 -2.676
C -1.232 0.706 0.234
H 0.182 -1.611 -0.844

Harmonic vibrations (cm^-1): 42, 52, 104, 139, 176, 199, 239, 266, 314, 339, 348, 430, 464, 568, 608, 685, 706, 724, 799, 834, 854, 933, 953, 960, 964, 979, 992, 1097, 1115, 1124, 1162, 1183, 1234, 1287, 1311, 1338, 1370, 1403, 1455, 1470, 1474, 1528, 1626, 1694, 3050, 3111, 3146, 3148, 3160, 3163, 3166, 3175, 3208, 3250
Zero-point energy: 98.8 kcal/mol
Entropy at 298.15 K (vibrations below 60 cm^-1 counted as 60): 432.0 J/(mol K)
Rotational constants (GHz): 2.040, 0.752, 0.621